## Electron affinities of radicals, calculated (isolated molecules, 298.15 K, ±0.5 kcal/mol)

{"radical": "[NH]NC#CC1CCCN1", "anion": "[NH-]NC#CC1CCCN1", "electron_affinity_kcal_per_mol": 13.9}
{"radical": "NNC#CC1CCC[N]1", "anion": "NNC#CC1CCC[N-]1", "electron_affinity_kcal_per_mol": 22.9}
{"radical": "N[N]C#CC1CCCN1", "anion": "N[N-]C#CC1CCCN1", "electron_affinity_kcal_per_mol": 29.9}
{"radical": "[NH]N=CCCO", "anion": "[NH-]N=CCCO", "electron_affinity_kcal_per_mol": 36.5}
{"radical": "NN=CCC[O]", "anion": "NN=CCC[O-]", "electron_affinity_kcal_per_mol": 58.4}